Conformers of OCCc1cccc(/C=N/O)n1, computed (gas phase, atoms numbered as in the SMILES, hydrogens last, from a machine-learned potential, ±0.4 kJ/mol):

conformer,shape,energy above the lowest (kJ/mol)
1,H13-O1-C2-C3 -56°; O1-C2-C3-C4 70°; C2-C3-C4-C5 148°; C7-C8-C9-N10 0°; C9-N10-O11-H22 180°; hydrogen bond O1-H···N12 2.04 Å,0.00
2,H13-O1-C2-C3 -66°; O1-C2-C3-C4 65°; C2-C3-C4-C5 -100°; C7-C8-C9-N10 0°; C9-N10-O11-H22 180°,7.13
3,H13-O1-C2-C3 61°; O1-C2-C3-C4 -70°; C2-C3-C4-C5 -153°; C7-C8-C9-N10 -180°; C9-N10-O11-H22 180°; hydrogen bond O1-H···N12 2.05 Å,8.31
4,H13-O1-C2-C3 -173°; O1-C2-C3-C4 66°; C2-C3-C4-C5 -105°; C7-C8-C9-N10 1°; C9-N10-O11-H22 180°,9.35
5,H13-O1-C2-C3 -67°; O1-C2-C3-C4 -180°; C2-C3-C4-C5 102°; C7-C8-C9-N10 -3°; C9-N10-O11-H22 179°,10.96